Reaction enthalpies from bond strengths (computed, isolated molecules, 298.15 K, bond dissociation enthalpies in kJ/mol, machine-learned potential, ±2 kJ/mol)

C=CNC(C=C)CC(C)=O + S → CC(=O)S + C=CNC(C)C=C; broken C-C in C=CNC(C=C)CC(C)=O 356.3, S-H in S 380.5; formed C-S in CC(=O)S 310.1, C-H in C=CNC(C)C=C 428.7; ΔH 736.8 - 738.8 = -2.0 kJ/mol